**Geometry and vibrations (computed, gas phase, Å, at the energy minimum)**

N/C=C\[C@@H]1C[C@H]1Cl, C5H8ClN

15
N/C=C\[C@@H]1C[C@H]1Cl
N -1.518 -0.286 1.610
C -0.736 -1.305 1.091
C -0.051 -1.230 -0.060
C -0.021 0.013 -0.867
C 1.267 0.496 -1.486
C 0.696 1.211 -0.308
Cl -0.001 2.809 -0.528
H -1.344 0.634 1.239
H -1.639 -0.291 2.607
H -0.755 -2.224 1.660
H 0.468 -2.107 -0.417
H -0.913 0.260 -1.432
H 2.159 -0.090 -1.318
H 1.205 0.997 -2.440
H 1.182 1.114 0.650

Vibrational wavenumbers, cm⁻¹: 65, 94, 208, 268, 319, 370, 405, 518, 597, 648, 710, 727, 822, 930, 951, 961, 987, 1059, 1072, 1103, 1110, 1146, 1195, 1234, 1282, 1307, 1374, 1449, 1486, 1652, 1711, 3135, 3147, 3186, 3202, 3206, 3244, 3568, 3686
Zero-point energy: 77.4 kcal/mol
Entropy at 298.15 K (vibrations below 60 cm^-1 counted as 60): 362.8 J/(mol K)
Rotational constants (GHz): 3.572, 1.424, 1.072

N/C=C\[C@@H]1C[C@H]1c1ccc(C(F)(F)F)cc1, C12H12F3N

28
N/C=C\[C@@H]1C[C@H]1c1ccc(C(F)(F)F)cc1
N -0.974 0.667 -3.167
C -0.421 -0.436 -3.799
C 0.502 -1.241 -3.251
C 0.981 -1.041 -1.863
C 1.237 -2.210 -0.972
C 0.035 -1.339 -0.705
C -0.024 -0.447 0.473
C -1.254 -0.197 1.085
C -1.353 0.646 2.184
C -0.211 1.256 2.688
C -0.319 2.205 3.840
F 0.801 2.239 4.572
F -0.549 3.463 3.430
F -1.323 1.882 4.663
C 1.024 1.022 2.091
C 1.114 0.176 0.996
H -0.891 0.676 -2.163
H -1.886 0.941 -3.487
H -0.745 -0.585 -4.819
H 0.923 -2.035 -3.849
H 1.614 -0.175 -1.693
H 2.052 -2.153 -0.265
H 1.045 -3.193 -1.376
H -0.918 -1.759 -0.999
H -2.144 -0.677 0.699
H -2.311 0.822 2.651
H 1.912 1.493 2.488
H 2.083 -0.001 0.548

Vibrational wavenumbers, cm⁻¹: 9, 33, 38, 75, 82, 123, 166, 209, 237, 257, 309, 359, 385, 394, 412, 434, 449, 525, 527, 584, 600, 607, 610, 645, 683, 710, 748, 758, 809, 816, 850, 853, 909, 952, 961, 974, 978, 990, 1035, 1058, 1072, 1092, 1102, 1106, 1132, 1150, 1174, 1197, 1203, 1208, 1219, 1249, 1306, 1321, 1343, 1349, 1360, 1404, 1447, 1460, 1502, 1564, 1625, 1650, 1668, 1710, 3116, 3139, 3166, 3180, 3182, 3184, 3204, 3208, 3210, 3232, 3563, 3682
Zero-point energy: 137.0 kcal/mol
Entropy at 298.15 K (vibrations below 60 cm^-1 counted as 60): 507.9 J/(mol K)
Rotational constants (GHz): 1.289, 0.219, 0.208

N/C=C/[C@@H]1C[C@@H]1c1ccccc1, C11H13N

25
N/C=C/[C@@H]1C[C@@H]1c1ccccc1
N 1.425 0.375 3.594
C 0.695 -0.563 2.854
C 0.697 -0.672 1.522
C -0.002 -1.752 0.803
C 0.590 -2.320 -0.463
C -0.650 -1.480 -0.544
C -0.621 -0.106 -1.119
C 0.228 0.239 -2.168
C 0.238 1.534 -2.680
C -0.608 2.500 -2.150
C -1.466 2.165 -1.106
C -1.470 0.873 -0.596
H 0.951 0.691 4.425
H 1.741 1.161 3.048
H 0.156 -1.282 3.459
H 1.239 0.056 0.926
H -0.530 -2.452 1.438
H 0.506 -3.382 -0.641
H 1.515 -1.872 -0.798
H -1.574 -2.018 -0.715
H 0.885 -0.511 -2.587
H 0.904 1.784 -3.494
H -0.599 3.506 -2.545
H -2.126 2.911 -0.687
H -2.125 0.616 0.226

Vibrational wavenumbers, cm⁻¹: 26, 46, 106, 146, 168, 211, 261, 325, 367, 412, 432, 460, 485, 517, 615, 627, 695, 711, 736, 782, 828, 836, 860, 871, 919, 931, 958, 988, 1002, 1004, 1018, 1047, 1062, 1072, 1088, 1103, 1126, 1169, 1171, 1196, 1198, 1233, 1252, 1318, 1324, 1337, 1351, 1400, 1436, 1479, 1496, 1536, 1628, 1653, 1656, 1738, 3138, 3141, 3146, 3159, 3168, 3174, 3178, 3188, 3195, 3206, 3230, 3549, 3652
Zero-point energy: 133.7 kcal/mol
Entropy at 298.15 K (vibrations below 60 cm^-1 counted as 60): 433.9 J/(mol K)
Rotational constants (GHz): 1.403, 0.601, 0.489